Acidities, calculated (gas phase, 298.15 K, ±0.02 eV):

CC(C)(Cl)C[N+](=O)[O-]

ion formed,atom,deprotonation enthalpy (eV)
CC(C)(Cl)[CH-][N+](=O)[O-],C,15.117

O=CCNC(=O)C(Br)CCc1ccccc1

ion formed,atom,deprotonation enthalpy (eV)
O=C[CH-]NC(=O)C(Br)CCc1ccccc1,C,14.776
O=CC[N-]C(=O)C(Br)CCc1ccccc1,N,14.791
O=CCNC(=O)[C-](Br)CCc1ccccc1,C,15.447

N=CCc1ccc(N)cc1

ion formed,atom,deprotonation enthalpy (eV)
N=CCc1ccc([NH-])cc1,N,15.703